# Computed geometry of COB(O)[C@H]1C[C@H]2SC[C@@H](SC)C[C@H]2NC[C@@H]1C(=O)O, C12H22BNO4S2 (gas phase, Å, at the energy minimum)

Rotational constants (GHz): 0.418, 0.206, 0.182

42
C12H22BNO4S2
C 2.69 -2.68 -2.18
O 2.32 -1.34 -1.85
B 1.10 -0.86 -2.24
O 0.32 -1.69 -2.99
C 0.76 0.66 -1.91
C -0.75 0.96 -1.81
C -1.51 0.54 -0.56
S -1.07 -1.14 -0.06
C -2.29 -1.30 1.26
C -2.17 -0.24 2.35
S -0.69 -0.38 3.38
C -0.98 -2.01 4.10
C -2.29 1.18 1.76
C -1.34 1.53 0.61
N 0.01 1.72 1.10
C 0.97 2.26 0.16
C 1.64 1.23 -0.75
C 2.89 1.84 -1.36
O 3.09 3.03 -1.42
O 3.78 0.97 -1.87
H 3.66 -2.86 -1.73
H 2.75 -2.80 -3.26
H 1.96 -3.38 -1.78
H -0.56 -1.36 -3.15
H 1.07 1.18 -2.83
H -0.90 2.04 -1.93
H -1.24 0.51 -2.68
H -2.57 0.53 -0.82
H -2.16 -2.31 1.67
H -3.28 -1.25 0.82
H -3.02 -0.38 3.03
H -1.97 -2.06 4.55
H -0.86 -2.81 3.37
H -0.24 -2.14 4.89
H -2.15 1.91 2.56
H -3.31 1.28 1.39
H -1.67 2.50 0.23
H 0.36 0.86 1.51
H 0.50 3.05 -0.42
H 1.77 2.74 0.73
H 1.95 0.40 -0.11
H 3.44 0.07 -1.78